Geometry and vibrations, calculated (isolated molecules, Å, at the energy minimum)

CC[C@@H](O)/C(=N/O/C=C\c1ccc(SC)cc1)c1nnn[nH]1, C14H17N5O2S:

Frequencies (harmonic, cm-1): 13, 19, 30, 47, 56, 74, 80, 94, 107, 133, 152, 173, 181, 217, 231, 244, 248, 266, 280, 305, 333, 345, 386, 404, 415, 428, 474, 498, 541, 553, 571, 616, 633, 642, 702, 708, 718, 744, 747, 757, 768, 784, 815, 827, 850, 856, 907, 932, 969, 979, 986, 992, 1003, 1022, 1029, 1036, 1062, 1078, 1092, 1105, 1111, 1120, 1122, 1135, 1136, 1206, 1208, 1227, 1246, 1263, 1276, 1301, 1303, 1336, 1356, 1362, 1368, 1387, 1403, 1422, 1430, 1442, 1456, 1478, 1496, 1500, 1509, 1512, 1533, 1545, 1595, 1645, 1666, 1706, 3039, 3046, 3054, 3085, 3098, 3117, 3125, 3138, 3150, 3176, 3178, 3191, 3193, 3211, 3233, 3562, 3743
Zero-point energy: 804 kJ/mol
Entropy at 298.15 K (vibrations below 60 cm^-1 counted as 60): 639.2 J/(mol K)
Rotational constants (GHz): 0.442, 0.148, 0.122

39
C14H17N5O2S
H -2.7398 3.4679 -0.1779
H 4.2804 -1.0278 -0.8492
C 3.3644 -1.5939 -0.7432
S 1.3822 -4.2486 -2.9908
N -3.1451 -0.1759 -0.8911
C -0.3315 -4.6648 -2.6441
O 0.7329 0.5473 1.3774
C -0.8471 4.4808 0.0920
C 2.0303 0.5458 1.8332
C 1.7923 -3.1960 -1.6480
H -0.1992 -0.6066 -0.1571
N -2.9778 0.8473 -0.0266
N -1.1426 -0.2528 -0.2380
C -2.1642 3.9335 0.6235
C 2.5518 -1.3853 0.3765
H -0.6823 -5.2045 -3.5202
H 3.6170 -2.5996 -2.6154
H -2.7749 4.7401 1.0299
C 2.9912 -2.4788 -1.7411
N -2.0448 -0.8439 -1.0252
H -0.2452 3.7013 -0.3751
C -1.1376 1.7396 1.3297
H -0.2532 4.9188 0.8946
H 3.9145 -0.2835 1.7265
H -0.9289 -3.7647 -2.5146
H -1.0255 5.2526 -0.6540
C -1.9806 2.9252 1.7547
H 0.0920 -3.6043 -0.3856
C 1.0048 -3.0407 -0.5078
N 0.0380 1.6687 1.8386
O -3.2128 2.4954 2.2909
C 1.3891 -2.1495 0.4904
H 2.2556 1.3264 2.5429
H -1.4388 3.3992 2.5724
H 0.7760 -2.0530 1.3770
H -0.4206 -5.3107 -1.7740
C -1.7186 0.7913 0.3793
C 2.8959 -0.3582 1.3725
H -3.6973 2.0624 1.5769

CC[C@@H](O)C(=O)n1nnnc1C(=O)O, C6H8N4O4:

Frequencies (harmonic, cm-1): 26, 47, 53, 104, 116, 142, 169, 205, 210, 229, 284, 313, 341, 380, 383, 475, 520, 541, 598, 685, 708, 718, 736, 786, 790, 839, 894, 967, 990, 1024, 1074, 1089, 1110, 1153, 1181, 1187, 1259, 1280, 1315, 1320, 1336, 1375, 1384, 1429, 1440, 1465, 1493, 1511, 1518, 1563, 1814, 1830, 3039, 3059, 3074, 3102, 3120, 3132, 3759, 3778
Zero-point energy: 421 kJ/mol
Entropy at 298.15 K (vibrations below 60 cm^-1 counted as 60): 484.2 J/(mol K)
Rotational constants (GHz): 1.089, 0.540, 0.450

22
C6H8N4O4
N -0.3117 1.8266 -1.3563
H 2.0159 0.7142 -1.3431
H 1.5638 0.2351 2.8997
C -1.9829 0.5375 -0.7938
H 1.3350 1.5965 0.7867
H 2.0551 -1.9195 -0.6504
C 1.7554 -0.0143 -0.5735
C 0.3328 -0.4596 -0.8041
O -3.8062 -0.9164 -0.8843
C 1.3809 -0.2395 1.9381
O 2.6015 -1.1270 -0.6919
H -4.2667 -1.6146 -0.3993
N -1.4091 2.4740 -1.4733
C -2.7341 -0.5879 -0.1686
O -0.0249 -1.6023 -0.8539
H 0.3098 -0.4362 1.8658
C 1.8739 0.6485 0.8051
O -2.4028 -1.0818 0.8718
N -0.6354 0.5843 -0.9177
H 2.9304 0.8801 0.9342
N -2.4824 1.6979 -1.1234
H 1.9017 -1.1956 1.9322

CC[C@@H](O)[C@@H](C)c1ncc(C)c(O)n1, C10H16N2O2:

Frequencies (harmonic, cm-1): 24, 57, 94, 112, 134, 165, 170, 195, 216, 232, 248, 272, 274, 304, 336, 408, 452, 479, 500, 526, 572, 584, 603, 693, 738, 750, 781, 788, 825, 876, 950, 966, 980, 991, 1012, 1030, 1062, 1073, 1085, 1110, 1159, 1165, 1191, 1224, 1261, 1287, 1290, 1320, 1335, 1346, 1362, 1379, 1403, 1407, 1413, 1425, 1458, 1468, 1486, 1488, 1492, 1502, 1504, 1506, 1512, 1517, 1626, 1665, 3020, 3027, 3039, 3042, 3047, 3065, 3074, 3110, 3116, 3117, 3132, 3135, 3138, 3170, 3678, 3772
Zero-point energy: 673 kJ/mol
Entropy at 298.15 K (vibrations below 60 cm^-1 counted as 60): 497.4 J/(mol K)
Rotational constants (GHz): 1.198, 0.394, 0.379

30
C10H16N2O2
H -1.7160 2.1719 -1.1960
H -1.2078 -2.3285 -1.6851
O 0.7176 1.5914 -2.0181
N -0.7361 -0.5106 -0.8311
C 2.2189 1.0173 -0.1935
H 2.3746 1.1924 0.8746
C -0.6250 0.1572 0.3157
C -1.4280 -2.4271 0.4387
C -1.1291 -1.7906 -0.7479
C -1.3995 2.4565 -0.1951
H -2.2394 2.3367 0.4883
O -1.5404 -2.1471 2.7729
H -1.3775 -1.4475 3.4174
C 1.0103 1.8256 -0.6516
C -1.2753 -1.6168 1.5695
C -1.8763 -3.8499 0.5381
C 3.4752 1.3739 -0.9729
N -0.8808 -0.3572 1.5272
H 4.3240 0.7720 -0.6518
H 0.0693 1.8889 1.2658
H 1.2614 2.8886 -0.5865
H -1.2177 -4.4190 1.1924
H -1.8820 -4.3176 -0.4439
C -0.2127 1.6030 0.2516
H 3.3194 1.2126 -2.0374
H 1.9960 -0.0463 -0.3127
H -2.8794 -3.9118 0.9585
H 3.7336 2.4235 -0.8280
H 0.2396 0.7500 -2.0445
H -1.1169 3.5085 -0.2143

CC[C@@H](O)C1CCC1, C7H14O:

Frequencies (harmonic, cm-1): 84, 94, 131, 154, 225, 257, 285, 334, 391, 446, 509, 650, 774, 789, 808, 900, 909, 940, 963, 985, 999, 1044, 1072, 1087, 1123, 1153, 1201, 1206, 1242, 1258, 1263, 1266, 1272, 1292, 1313, 1326, 1360, 1403, 1416, 1448, 1483, 1484, 1490, 1505, 1517, 1518, 2958, 3035, 3040, 3040, 3049, 3057, 3070, 3078, 3110, 3111, 3117, 3132, 3135, 3834
Zero-point energy: 527 kJ/mol
Entropy at 298.15 K (vibrations below 60 cm^-1 counted as 60): 388.8 J/(mol K)
Rotational constants (GHz): 4.229, 1.165, 0.976

22
C7H14O
H -1.3435 1.4139 -0.7675
H -0.4673 2.9097 1.7604
H -0.9081 -1.0100 -0.4086
O 0.5370 -1.8114 0.8358
C -0.5540 1.7547 -0.0954
H 1.7150 -2.1048 -2.8444
C -1.1359 2.2114 1.2599
H -2.1451 2.6154 1.2718
C 0.1101 -0.7854 -0.0579
C 1.0329 -2.1271 -1.9959
C -0.9282 0.7723 1.7820
H -1.8225 0.1663 1.6208
H 1.3267 -2.9430 -1.3397
H -0.0263 -1.7785 1.6118
H -0.5872 0.6448 2.8072
C 1.0505 -0.8040 -1.2454
H 0.0997 2.4375 -0.6329
H 1.0986 0.8024 0.9728
H 0.7666 0.0123 -1.9134
C 0.0895 0.5553 0.6359
H 2.0579 -0.5886 -0.8822
H 0.0334 -2.3432 -2.3752

CC[C@@H](O)[C@@H]1CNCO1, C6H13NO2:

Frequencies (harmonic, cm-1): 69, 95, 106, 161, 219, 257, 294, 309, 365, 452, 482, 624, 699, 715, 789, 855, 884, 898, 951, 977, 987, 1012, 1053, 1062, 1088, 1120, 1143, 1174, 1190, 1228, 1268, 1302, 1316, 1329, 1337, 1353, 1379, 1403, 1412, 1419, 1452, 1477, 1485, 1503, 1506, 1517, 1539, 2993, 3017, 3032, 3037, 3042, 3072, 3078, 3115, 3126, 3136, 3141, 3509, 3803
Zero-point energy: 517 kJ/mol
Entropy at 298.15 K (vibrations below 60 cm^-1 counted as 60): 397.8 J/(mol K)
Rotational constants (GHz): 3.810, 0.956, 0.875

22
C6H13NO2
H -0.7597 3.2549 0.3505
H 1.4623 -0.1503 -1.0426
O -0.8294 1.0457 -1.0146
H 0.2615 0.9694 2.1124
H -1.5339 2.6817 1.8264
C -0.7288 0.4951 0.2883
H 0.0434 3.4640 1.9094
C 0.0961 1.4390 1.1394
H -0.1714 -1.3574 1.2134
H 1.0738 1.5664 0.6703
O -0.9033 -1.6901 -0.6847
H 1.4234 -2.9980 -0.4315
C 1.2980 -0.9722 -0.3463
H -0.3287 -3.2966 -1.8467
N 1.3208 -2.2342 -1.0893
H -0.0349 -1.6858 -2.5590
H 2.0687 -0.9527 0.4191
H -1.3214 0.4023 -1.5337
H -1.7313 0.4037 0.7237
C -0.5761 2.7923 1.3174
C -0.1239 -0.8980 0.2207
C -0.0052 -2.2793 -1.6428